Conformers, calculated (isolated molecules, atoms numbered as in the SMILES, hydrogens last, ±0.1 kcal/mol)

**CS[C@@H]1C[C@@H](C(C)(C)CNO)[C@@H](NN)[C@@]([N+](=O)[O-])(C(F)(F)F)CO1**

conformer	shape	relative energy (kcal/mol)
1	C1-S2-C3-C4 -172°; C4-C5-C6-C7 -76°; C5-C6-C9-N10 47°; C6-C9-N10-O11 78°; C9-N10-O11-H41 -131°	0.00
2	C1-S2-C3-C4 -177°; C4-C5-C6-C7 -42°; C5-C6-C9-N10 -60°; C6-C9-N10-O11 180°; C9-N10-O11-H41 124°; hydrogen bond N13-H···O24 2.30 Å	2.16
3	C1-S2-C3-C4 -173°; C4-C5-C6-C7 78°; C5-C6-C9-N10 60°; C6-C9-N10-O11 -170°; C9-N10-O11-H41 106°; hydrogen bond O11-H···O17 2.22 Å	2.44
4	C1-S2-C3-C4 69°; C4-C5-C6-C7 -164°; C5-C6-C9-N10 -169°; C6-C9-N10-O11 97°; C9-N10-O11-H41 -124°	5.47
5	C1-S2-C3-C4 -64°; C4-C5-C6-C7 71°; C5-C6-C9-N10 -58°; C6-C9-N10-O11 -49°; C9-N10-O11-H41 -126°; hydrogen bond N10-H···O17 2.04 Å	7.64

**CS[C@@H]1C[C@@H](C(C)(C)CNO)[C@@H](NN)[C@]([N+](=O)[O-])(C(F)(F)F)CO1**

conformer	shape	relative energy (kcal/mol)
1	C1-S2-C3-C4 69°; C4-C5-C6-C7 -41°; C5-C6-C9-N10 -60°; C6-C9-N10-O11 -172°; C9-N10-O11-H41 -136°	0.00
2	C1-S2-C3-C4 71°; C4-C5-C6-C7 -77°; C5-C6-C9-N10 59°; C6-C9-N10-O11 90°; C9-N10-O11-H41 -131°	3.14
3	C1-S2-C3-C4 -173°; C4-C5-C6-C7 -60°; C5-C6-C9-N10 -179°; C6-C9-N10-O11 -177°; C9-N10-O11-H41 -126°	4.40
4	C1-S2-C3-C4 -180°; C4-C5-C6-C7 50°; C5-C6-C9-N10 167°; C6-C9-N10-O11 179°; C9-N10-O11-H41 -126°; hydrogen bond N14-H···O17 2.20 Å	5.54
5	C1-S2-C3-C4 71°; C4-C5-C6-C7 52°; C5-C6-C9-N10 53°; C6-C9-N10-O11 179°; C9-N10-O11-H41 128°; hydrogen bond N13-H···O24 2.11 Å; hydrogen bond N14-H···O18 2.18 Å	6.08

**CS[C@@H]1C[C@@H](C(C)(C)CNO)[C@H](NN)[C@@]([N+](=O)[O-])(C(F)(F)F)CO1**

conformer	shape	relative energy (kcal/mol)
1	C1-S2-C3-C4 -166°; C4-C5-C6-C7 48°; C5-C6-C9-N10 170°; C6-C9-N10-O11 -178°; C9-N10-O11-H41 -124°	0.00
2	C1-S2-C3-C4 -175°; C4-C5-C6-C7 65°; C5-C6-C9-N10 -51°; C6-C9-N10-O11 -173°; C9-N10-O11-H41 -127°; hydrogen bond N13-H···O17 2.07 Å	0.23
3	C1-S2-C3-C4 -177°; C4-C5-C6-C7 173°; C5-C6-C9-N10 50°; C6-C9-N10-O11 84°; C9-N10-O11-H41 -141°; hydrogen bond N14-H···O17 2.29 Å	1.52
4	C1-S2-C3-C4 -62°; C4-C5-C6-C7 67°; C5-C6-C9-N10 -51°; C6-C9-N10-O11 -169°; C9-N10-O11-H41 -126°; hydrogen bond N13-H···O18 2.07 Å	2.63
5	C1-S2-C3-C4 -79°; C4-C5-C6-C7 174°; C5-C6-C9-N10 51°; C6-C9-N10-O11 85°; C9-N10-O11-H41 -140°	3.26

**CS[C@@H]1C[C@@H](C(C)(C)CNO)[C@H](NN)[C@]([N+](=O)[O-])(C(F)(F)F)CO1**

conformer	shape	relative energy (kcal/mol)
1	C1-S2-C3-C4 -167°; C4-C5-C6-C7 43°; C5-C6-C9-N10 50°; C6-C9-N10-O11 -100°; C9-N10-O11-H41 122°	0.00
2	C1-S2-C3-C4 -90°; C4-C5-C6-C7 63°; C5-C6-C9-N10 -27°; C6-C9-N10-O11 -65°; C9-N10-O11-H41 129°	1.51
3	C1-S2-C3-C4 55°; C4-C5-C6-C7 -61°; C5-C6-C9-N10 62°; C6-C9-N10-O11 93°; C9-N10-O11-H41 -128°	2.88
4	C1-S2-C3-C4 25°; C4-C5-C6-C7 -69°; C5-C6-C9-N10 -76°; C6-C9-N10-O11 -166°; C9-N10-O11-H41 -136°	5.06
5	C1-S2-C3-C4 -174°; C4-C5-C6-C7 -150°; C5-C6-C9-N10 -168°; C6-C9-N10-O11 180°; C9-N10-O11-H41 50°	5.41

**CS[C@@H]1C[C@@](C(C)=O)(C(F)(F)F)c2ncoc21**

conformer	shape	relative energy (kcal/mol)
1	C1-S2-C3-C4 65°; C4-C5-C6-C7 176°; C4-C5-C9-F10 168°	0.00
2	C1-S2-C3-C4 64°; C4-C5-C6-C7 179°; C4-C5-C9-F10 -71°	0.00
3	C1-S2-C3-C4 -173°; C4-C5-C6-C7 -179°; C4-C5-C9-F10 166°	1.21
4	C1-S2-C3-C4 179°; C4-C5-C6-C7 -145°; C4-C5-C9-F10 -58°	1.75

**CS[C@@H]1C[C@](C(C)=O)(C(F)(F)F)c2ncoc21**

conformer	shape	relative energy (kcal/mol)
1	C1-S2-C3-C4 68°; C4-C5-C6-C7 -177°; C4-C5-C9-F10 69°	0.00
2	C1-S2-C3-C4 67°; C4-C5-C6-C7 151°; C4-C5-C9-F10 -60°	0.74
3	C1-S2-C3-C4 -173°; C4-C5-C6-C7 -178°; C4-C5-C9-F10 -172°	0.75
4	C1-S2-C3-C4 -69°; C4-C5-C6-C7 -177°; C4-C5-C9-F10 68°	1.40